Calculated forces (eV/Å, ±0.009) and positions (Å), a distorted molecule. Atoms in the order of the SMILES, hydrogens last

## C1OO[C@H]([C@H]2CO2)O1

Energy above the relaxed shape: 0.265 eV

14
forces, positions
C -0.006 -0.004 0.012 1.316 -0.226 -1.565
O 0.005 -0.020 -0.010 0.484 0.889 -1.378
O -0.038 0.020 -0.006 -0.782 0.189 -1.193
C 0.395 -0.025 -0.089 -0.405 -0.788 -0.245
C 3.360 -1.171 -1.191 -0.450 -0.306 1.180
C 1.164 0.975 -0.206 -0.700 1.094 1.500
O -5.086 0.397 1.543 -1.633 0.076 1.589
O 0.003 -0.036 -0.063 0.925 -1.149 -0.575
H -0.003 0.002 -0.002 2.339 0.100 -1.393
H -0.001 0.005 -0.011 1.172 -0.652 -2.558
H -0.037 -0.015 0.008 -1.090 -1.622 -0.402
H 0.317 -0.082 -0.046 0.104 -0.926 1.875
H -0.043 -0.029 0.007 -0.839 1.796 0.690
H -0.029 -0.020 0.054 -0.339 1.490 2.439